# Heats of reaction (computed, isolated molecules, 298.15 K, ±3 kJ/mol)

{"reaction": "C#CC1CCN(C2CC2)C(=O)C1 + methane, C -> acetylene, C#C + CC1CCN(C2CC2)C(=O)C1", "type": "exchange of groups with methane", "reaction_enthalpy_kj_per_mol": 24, "delta_g_kj_per_mol": 23}
{"reaction": "C#CC1CCN(C2CC2)C(=O)C1 + chlorine, ClCl -> C#CC1CCN(C2CC2Cl)C(=O)C1 + hydrogen chloride, Cl", "type": "chlorination of a saturated carbon", "reaction_enthalpy_kj_per_mol": -117, "delta_g_kj_per_mol": -115}
{"reaction": "C#CC1CCN(C2CC2)C(=O)C1 + hydrogen, [H][H] -> C#CC1CCN(CCC)C(=O)C1", "type": "opening of the three-membered ring with hydrogen", "reaction_enthalpy_kj_per_mol": -159, "delta_g_kj_per_mol": -127}
{"reaction": "C#CC1CCN(C2CC2)C(=O)C1 + hydrogen, [H][H] -> C#CC1CCN(C(C)C)C(=O)C1", "type": "opening of the three-membered ring with hydrogen", "reaction_enthalpy_kj_per_mol": -163, "delta_g_kj_per_mol": -130}
{"reaction": "C#CC1CCN(C2CC2)C(=O)C1 + chlorine, ClCl -> C#CC1(Cl)CCN(C2CC2)C(=O)C1 + hydrogen chloride, Cl", "type": "chlorination of a saturated carbon", "reaction_enthalpy_kj_per_mol": -121, "delta_g_kj_per_mol": -118}
{"reaction": "C#CC1CCN(C2CC2)C(=O)C1 + hydrogen, [H][H] -> C=CC1CCN(C2CC2)C(=O)C1", "type": "hydrogenation of the C#C bond to C=C", "reaction_enthalpy_kj_per_mol": -171, "delta_g_kj_per_mol": -135}
{"reaction": "C#CC1CCN(C=O)C(=O)C1 + chlorine, ClCl -> C#CC1CC(=O)N(C=O)CC1Cl + hydrogen chloride, Cl", "type": "chlorination of a saturated carbon", "reaction_enthalpy_kj_per_mol": -122, "delta_g_kj_per_mol": -119}
{"reaction": "C#CC1CCN(C=O)C(=O)C1 + hydrogen, [H][H] -> C=CC1CCN(C=O)C(=O)C1", "type": "hydrogenation of the C#C bond to C=C", "reaction_enthalpy_kj_per_mol": -171, "delta_g_kj_per_mol": -133}
{"reaction": "C#CC1CCN(C=O)C(=O)C1 + hydrogen peroxide, OO -> C#CC1CCN(C(=O)O)C(=O)C1 + water, O", "type": "oxidation of the C(=O)-H group with hydrogen peroxide", "reaction_enthalpy_kj_per_mol": -354, "delta_g_kj_per_mol": -346}
{"reaction": "C#CC1CCN(C=O)C(=O)C1 + methane, C -> acetylene, C#C + CC1CCN(C=O)C(=O)C1", "type": "exchange of groups with methane", "reaction_enthalpy_kj_per_mol": 22, "delta_g_kj_per_mol": 22}
{"reaction": "C#CC1CCN(C=O)C(=O)C1 + chlorine, ClCl -> C#CC1CC(=O)N(C=O)C(Cl)C1 + hydrogen chloride, Cl", "type": "chlorination of a saturated carbon", "reaction_enthalpy_kj_per_mol": -116, "delta_g_kj_per_mol": -114}
{"reaction": "C#CC1CCN(CO)C(=O)C1 + methane, C -> acetylene, C#C + CC1CCN(CO)C(=O)C1", "type": "exchange of groups with methane", "reaction_enthalpy_kj_per_mol": 23, "delta_g_kj_per_mol": 24}
{"reaction": "C#CC1CCN(CO)C(=O)C1 -> C#CC1CCN(C=O)C(=O)C1 + hydrogen, [H][H]", "type": "loss of hydrogen from the alcohol", "reaction_enthalpy_kj_per_mol": 42, "delta_g_kj_per_mol": 6}
{"reaction": "C#CC1CCN(CO)C(=O)C1 + hydrogen, [H][H] -> C=CC1CCN(CO)C(=O)C1", "type": "hydrogenation of the C#C bond to C=C", "reaction_enthalpy_kj_per_mol": -171, "delta_g_kj_per_mol": -134}
{"reaction": "C#CC1CCN(CO)C(=O)C1 + chlorine, ClCl -> C#CC1CC(=O)N(CO)C(Cl)C1 + hydrogen chloride, Cl", "type": "chlorination of a saturated carbon", "reaction_enthalpy_kj_per_mol": -134, "delta_g_kj_per_mol": -132}
{"reaction": "C#CC1CCN(CO)C(=O)C1 + chlorine, ClCl -> C#CC1CCN(CO)C(=O)C1Cl + hydrogen chloride, Cl", "type": "chlorination of a saturated carbon", "reaction_enthalpy_kj_per_mol": -109, "delta_g_kj_per_mol": -106}
{"reaction": "C#CC1CCN(Cc2ccccc2)C(=O)C1 + hydrogen, [H][H] -> C=CC1CCN(Cc2ccccc2)C(=O)C1", "type": "hydrogenation of the C#C bond to C=C", "reaction_enthalpy_kj_per_mol": -171, "delta_g_kj_per_mol": -132}
{"reaction": "C#CC1CCN(Cc2ccccc2)C(=O)C1 + chlorine, ClCl -> C#CC1CCN(Cc2ccccc2Cl)C(=O)C1 + hydrogen chloride, Cl", "type": "chlorination of the aromatic ring", "reaction_enthalpy_kj_per_mol": -123, "delta_g_kj_per_mol": -120}
{"reaction": "C#CC1CCN(Cc2ccccc2)C(=O)C1 + chlorine, ClCl -> C#CC1CC(=O)N(Cc2ccccc2)C(Cl)C1 + hydrogen chloride, Cl", "type": "chlorination of a saturated carbon", "reaction_enthalpy_kj_per_mol": -138, "delta_g_kj_per_mol": -136}
{"reaction": "C#CC1CCN(Cc2ccccc2)C(=O)C1 + nitric acid, O[N+](=O)[O-] -> C#CC1CCN(Cc2ccccc2[N+](=O)[O-])C(=O)C1 + water, O", "type": "nitration of the aromatic ring with nitric acid", "reaction_enthalpy_kj_per_mol": -118, "delta_g_kj_per_mol": -110}
{"reaction": "C#CC1CCN(Cc2ccccc2)C(=O)C1 + nitric acid, O[N+](=O)[O-] -> C#CC1CCN(Cc2ccc([N+](=O)[O-])cc2)C(=O)C1 + water, O", "type": "nitration of the aromatic ring with nitric acid", "reaction_enthalpy_kj_per_mol": -130, "delta_g_kj_per_mol": -123}
{"reaction": "C#CC1CCN(Cc2ccccc2)C(=O)C1 + methane, C -> acetylene, C#C + CC1CCN(Cc2ccccc2)C(=O)C1", "type": "exchange of groups with methane", "reaction_enthalpy_kj_per_mol": 24, "delta_g_kj_per_mol": 24}
{"reaction": "C#CC1CCN(Cc2ccccc2)C(=O)C1 + chlorine, ClCl -> C#CC1CC(=O)N(Cc2ccccc2)CC1Cl + hydrogen chloride, Cl", "type": "chlorination of a saturated carbon", "reaction_enthalpy_kj_per_mol": -123, "delta_g_kj_per_mol": -120}
{"reaction": "C#CC1CCN(Cc2ccccc2)C(=O)C1 + chlorine, ClCl -> C#CC1CCN(Cc2ccc(Cl)cc2)C(=O)C1 + hydrogen chloride, Cl", "type": "chlorination of the aromatic ring", "reaction_enthalpy_kj_per_mol": -124, "delta_g_kj_per_mol": -121}